A distorted molecule: computed forces (kcal/mol/Å, ±0.2) and positions (Å); atoms in the order of the SMILES, hydrogens last

**C=CCCC(=O)/C=C(/O)C1CCC1**

Energy above the relaxed shape: 152.4 kcal/mol

atom Fx Fy Fz x y z
C1 -43.2 155.0 14.1 -1.806 -4.417 -1.461
C2 -160.8 -137.9 -145.6 -1.577 -3.138 -0.830
C3 33.7 58.4 -54.3 -2.629 -2.133 -0.920
C4 22.5 -114.4 -29.9 -1.943 -0.780 -1.492
C5 -117.3 99.3 -224.4 -0.801 -0.386 -0.534
O6 35.3 -125.1 271.9 -0.772 -0.779 0.499
C7 158.5 138.8 -45.4 -0.300 0.812 -0.981
C8 -64.8 -26.7 14.7 0.796 1.548 -0.377
O9 -41.1 -36.7 -28.1 1.410 2.662 -0.970
C10 232.3 344.1 -264.6 1.149 1.303 1.158
C11 -39.2 -71.8 27.1 2.767 1.332 1.277
C12 -70.7 23.2 14.4 2.590 2.033 2.533
C13 -89.3 -10.7 125.8 1.284 2.581 1.883
H14 10.9 -5.0 15.0 -2.620 -4.489 -2.203
H15 62.9 -69.4 1.8 -1.039 -5.047 -1.466
H16 126.2 17.2 108.8 -0.883 -3.114 -0.192
H17 -21.9 8.1 43.8 -3.002 -1.877 0.011
H18 1.6 -12.6 6.1 -3.429 -2.336 -1.632
H19 -28.2 26.1 27.0 -1.398 -1.175 -2.451
H20 4.8 24.7 -0.9 -2.752 -0.118 -1.721
H21 -14.5 -15.7 18.2 -0.367 1.139 -2.049
H22 18.4 -10.2 56.1 1.049 2.767 -1.925
H23 -175.5 -326.6 141.0 0.798 0.582 1.421
H24 15.6 -42.6 -2.0 3.297 0.438 1.354
H25 30.2 53.4 -61.8 3.152 1.845 0.511
H26 66.4 54.4 19.1 3.117 2.807 2.898
H27 -7.0 -11.0 0.1 2.378 1.400 3.381
H28 40.5 1.1 -21.5 0.347 2.711 2.595
H29 13.8 12.6 -26.5 1.331 3.510 1.388

Bond to hydrogen, length, relaxed length, force on H away from its neighbour:
C1–H14 1.104 1.084 -17.8
C1–H15 0.993 1.080 92.6
C2–H16 0.943 1.084 166.9
C3–H17 1.035 1.092 49.3
C3–H18 1.090 1.090 -2.8
C4–H19 1.172 1.093 -44.0
C4–H20 1.070 1.094 11.8
C7–H21 1.119 1.087 -21.1
O9–H22 1.026 0.962 -59.7
C10–H23 0.844 1.084 396.0
C11–H24 1.042 1.088 44.3
C11–H25 0.999 1.088 86.4
C12–H26 1.005 1.087 83.7
C12–H27 1.079 1.088 7.9
C13–H28 1.184 1.087 -44.9
C13–H29 1.054 1.088 24.2